## Conformers, calculated (gas phase, atoms numbered as in the SMILES, hydrogens last, machine-learned potential, ±0.1 kcal/mol)

### N#C[C@@](O)(CCO)Cc1ccc(F)cc1

conformer: shape | relative energy (kcal/mol)
- 1: C2-C3-O4-H16 78°; C2-C3-C5-C6 -52°; C3-C5-C6-O7 -58°; C5-C6-O7-H21 168°; C2-C3-C8-C9 -61°; hydrogen bond O4-H···O7 1.90 Å | 0.00
- 2: C2-C3-O4-H16 80°; C2-C3-C5-C6 -52°; C3-C5-C6-O7 -59°; C5-C6-O7-H21 168°; C2-C3-C8-C9 -171°; hydrogen bond O4-H···O7 1.90 Å | 0.31
- 3: C2-C3-O4-H16 78°; C2-C3-C5-C6 -53°; C3-C5-C6-O7 -59°; C5-C6-O7-H21 168°; C2-C3-C8-C9 61°; hydrogen bond O4-H···O7 1.90 Å | 0.63
- 4: C2-C3-O4-H16 -70°; C2-C3-C5-C6 -169°; C3-C5-C6-O7 76°; C5-C6-O7-H21 -53°; C2-C3-C8-C9 67°; hydrogen bond O7-H···O4 2.03 Å | 2.34
- 5: C2-C3-O4-H16 -67°; C2-C3-C5-C6 -61°; C3-C5-C6-O7 178°; C5-C6-O7-H21 178°; C2-C3-C8-C9 65° | 2.75

### N#Cc1ccc([C@@H](F)CCCO)cc1

- 1: C5-C6-C7-F8 146°; C6-C7-C9-C10 63°; C7-C9-C10-C11 73°; C9-C10-C11-O12 -69°; C10-C11-O12-H24 180° | 0.00
- 2: C5-C6-C7-F8 -20°; C6-C7-C9-C10 -179°; C7-C9-C10-C11 -56°; C9-C10-C11-O12 -51°; C10-C11-O12-H24 -174° | 0.14
- 3: C5-C6-C7-F8 -11°; C6-C7-C9-C10 -60°; C7-C9-C10-C11 177°; C9-C10-C11-O12 -61°; C10-C11-O12-H24 -71° | 0.61
- 4: C5-C6-C7-F8 -22°; C6-C7-C9-C10 179°; C7-C9-C10-C11 -178°; C9-C10-C11-O12 -62°; C10-C11-O12-H24 -179° | 0.89

### C(=N/[C@@H]1CCCNC1)/c1cccc2ncccc12

- 1: C1-N2-C3-C4 -104°; N2-C1-C9-C10 107°; N2 on C3 equatorial | 0.00
- 2: C1-N2-C3-C4 -129°; N2-C1-C9-C10 -105°; N2 on C3 equatorial | 0.13
- 3: C1-N2-C3-C4 -120°; N2-C1-C9-C10 -66°; N2 on C3 equatorial | 0.26
- 4: C1-N2-C3-C4 -131°; N2-C1-C9-C10 -77°; N2 on C3 equatorial | 0.61

### C(=N\[C@@H]1CCCNC1)/c1cccc2ncccc12

- 1: C1-N2-C3-C4 -119°; N2-C1-C9-C10 180°; N2 on C3 equatorial | 0.00
- 2: C1-N2-C3-C4 -118°; N2-C1-C9-C10 -9°; N2 on C3 equatorial | 1.54
- 3: C1-N2-C3-C4 53°; N2-C1-C9-C10 11°; N2 on C3 equatorial | 4.52
- 4: C1-N2-C3-C4 -121°; N2-C1-C9-C10 179° | 5.78

### COc1ccc([C@H]2CC[C@@H](N)CC2)cc1

- 1: C1-O2-C3-C4 1°; C5-C6-C7-C8 119°; C9-C10-N11-H27 -61°; C6 on C7 equatorial; N11 on C10 axial | 0.00
- 2: C1-O2-C3-C4 180°; C5-C6-C7-C8 118°; C9-C10-N11-H27 -61°; C6 on C7 equatorial; N11 on C10 axial | 0.09
- 3: C1-O2-C3-C4 179°; C5-C6-C7-C8 -70°; C9-C10-N11-H27 58°; C6 on C7 equatorial; N11 on C10 axial | 0.96
- 4: C1-O2-C3-C4 -1°; C5-C6-C7-C8 -64°; C9-C10-N11-H27 60°; C6 on C7 equatorial; N11 on C10 axial | 1.01
- 5: C1-O2-C3-C4 1°; C5-C6-C7-C8 125°; C9-C10-N11-H27 -55° | 5.83

### COc1ccc([C@H]2CC[C@H](N)CC2)cc1

- 1: C1-O2-C3-C4 -179°; C5-C6-C7-C8 -61°; C9-C10-N11-H27 61°; C6 on C7 equatorial; N11 on C10 equatorial | 0.00
- 2: C1-O2-C3-C4 -180°; C5-C6-C7-C8 118°; C9-C10-N11-H27 179°; C6 on C7 equatorial; N11 on C10 equatorial | 0.14
- 3: C1-O2-C3-C4 0°; C5-C6-C7-C8 117°; C9-C10-N11-H27 -64°; C6 on C7 equatorial; N11 on C10 equatorial | 0.30
- 4: C1-O2-C3-C4 180°; C5-C6-C7-C8 10°; C9-C10-N11-H27 61°; C6 on C7 axial; N11 on C10 axial | 3.29